## Computed effects of one substituent (isolated molecules)

### Length of the C-C bond

substituent	molecule	length of the C-C bond (Å)
cyano	C#CCC(=O)Nc1cccc(C#N)c1	1.529
carbamoyl	C#CCC(=O)Nc1cccc(C(N)=O)c1	1.529
carboxy	C#CCC(=O)Nc1cccc(C(=O)O)c1	1.530
formyl	C#CCC(=O)Nc1cccc(C=O)c1	1.530
chloro	C#CCC(=O)Nc1cccc(Cl)c1	1.530
isopropyl	C#CCC(=O)Nc1cccc(C(C)C)c1	1.531
methoxy	C#CCC(=O)Nc1cccc(OC)c1	1.531
H	C#CCC(=O)Nc1ccccc1	1.531
methylthio	C#CCC(=O)Nc1cccc(SC)c1	1.531
aminomethyl	C#CCC(=O)Nc1cccc(CN)c1	1.531
ethyl	C#CCC(=O)Nc1cccc(CC)c1	1.531
dimethylamino	C#CCC(=O)Nc1cccc(N(C)C)c1	1.532

### Length of the C:C bond

substituent	molecule	length of the C:C bond (Å)
acetamido	CC(=O)Nc1nc(C(C)=O)co1	1.350
dimethylamino	CC(=O)c1coc(N(C)C)n1	1.350
methoxy	COc1nc(C(C)=O)co1	1.351
hydroxy	CC(=O)c1coc(O)n1	1.351
fluoro	CC(=O)c1coc(F)n1	1.352
ethyl	CCc1nc(C(C)=O)co1	1.353
phenyl	CC(=O)c1coc(-c2ccccc2)n1	1.355
ethynyl	C#Cc1nc(C(C)=O)co1	1.357
cyano	CC(=O)c1coc(C#N)n1	1.358
nitro	CC(=O)c1coc([N+](=O)[O-])n1	1.359
methoxycarbonyl	COC(=O)c1nc(C(C)=O)co1	1.359
acetyl	CC(=O)c1coc(C(C)=O)n1	1.360

### Length of the C=O bond

substituent	molecule	length of the C=O bond (Å)
chloromethyl	CC(=O)OCCCCl	1.203
propargyl	C#CCCCOC(C)=O	1.204
methylthio	CSCCOC(C)=O	1.204
methyl	CCCOC(C)=O	1.204
ethyl	CCCCOC(C)=O	1.204
carboxymethyl	CC(=O)OCCCC(=O)O	1.204
carboxy	CC(=O)OCCC(=O)O	1.204
4-nitrophenyl	CC(=O)OCCc1ccc([N+](=O)[O-])cc1	1.204
fluoromethyl	CC(=O)OCCCF	1.204
4-(trifluoromethyl)phenyl	CC(=O)OCCc1ccc(C(F)(F)F)cc1	1.204
cyclopropyl	CC(=O)OCCC1CC1	1.205
hydroxy	CC(=O)OCCO	1.210